## Calculated reaction thermochemistry (gas phase, 298.15 K, ±0.02 eV)

reaction: type; heat of reaction (eV)
- C=CCC(C)(C)O + Br = CC(Br)CC(C)(C)O: addition of hydrogen bromide to the C=C bond; -0.749
- C=CCC(C)(C)O + O = CC(C)(O)CCCO: addition of water to the C=C bond; -0.346
- C=CCC(C)(C)O + ClCl = C=CC(Cl)C(C)(C)O + Cl: chlorination of a saturated carbon; -1.314
- C=CCC(C)(C)O + C = C=CCC(C)O + CC: exchange of groups with methane; 0.274
- C=CCC(C)(C)O + [H][H] = CCCC(C)(C)O: hydrogenation of the C=C bond; -1.239
- C=CCC(C)(C)O + ClCl = C=CCC(C)(O)CCl + Cl: chlorination of a saturated carbon; -1.251
- C=CCC(C)(C)O = C=CC=C(C)C + O: loss of water; 0.371
- C=CCC(C)(C)O + C=CC=C = CC(C)(O)CC1CC=CCC1: Diels-Alder reaction with 1,3-butadiene; -1.602
- CSCP(=O)(O)O + ClCl = O=P(O)(O)CSCCl + Cl: chlorination of a saturated carbon; -1.194
- CSCP(=O)(O)O + OO = CS(=O)CP(=O)(O)O + O: oxidation of the sulfur atom with hydrogen peroxide; -2.462
- CSCP(=O)(O)O + ClCl = CSC(Cl)P(=O)(O)O + Cl: chlorination of a saturated carbon; -0.988
- Nc1cc(Cl)ccn1 + ClCl = Nc1nccc(Cl)c1Cl + Cl: chlorination of the aromatic ring; -1.208
- Nc1cc(Cl)ccn1 + ClCl = Nc1cc(Cl)c(Cl)cn1 + Cl: chlorination of the aromatic ring; -1.133
- Nc1cc(Cl)ccn1 + O[N+](=O)[O-] = Nc1nccc(Cl)c1[N+](=O)[O-] + O: nitration of the aromatic ring with nitric acid; -1.025
- Nc1cc(Cl)ccn1 + O[N+](=O)[O-] = Nc1cc(Cl)c([N+](=O)[O-])cn1 + O: nitration of the aromatic ring with nitric acid; -1.009
- Nc1ccn[nH]1 + O[N+](=O)[O-] = Nc1cc([N+](=O)[O-])n[nH]1 + O: nitration of the aromatic ring with nitric acid; -1.187
- Nc1ccn[nH]1 + O[N+](=O)[O-] = Nc1[nH]ncc1[N+](=O)[O-] + O: nitration of the aromatic ring with nitric acid; -1.452
- Nc1ccn[nH]1 + ClCl = Nc1[nH]ncc1Cl + Cl: chlorination of the aromatic ring; -1.173
- Nc1ccn[nH]1 + ClCl = Nc1cc(Cl)n[nH]1 + Cl: chlorination of the aromatic ring; -1.221